Geometry and vibrations, calculated (isolated molecules, Å, at the energy minimum)

CS(=O)(=O)COCc1ccncc1, C8H11NO3S:

24
C8H11NO3S
O 0.3801 -0.7428 -1.2419
H 0.6033 1.6357 1.6166
C -0.1736 1.9362 0.9264
H 1.1639 -4.0128 -0.4908
H 1.6820 0.4372 -0.1274
H -0.9727 -0.7758 0.3554
C -1.2028 2.7778 1.3409
O -0.0917 -3.0256 1.7921
H -1.2258 3.1505 2.3566
H 1.3365 0.9211 -1.8015
S 0.7505 -2.2105 0.9674
H -3.0181 3.0334 -1.3320
C -2.1974 2.7089 -0.7056
C -0.3167 -1.4173 -0.2404
C 0.9011 0.5457 -0.8780
H 2.4874 -3.7046 0.6692
N -2.2049 3.1659 0.5516
C 1.7780 -3.2512 -0.0188
C -0.1719 1.4732 -0.3830
H 2.2919 -2.6402 -0.7552
C -1.2154 1.8715 -1.2152
H -1.2645 1.5314 -2.2410
O 1.5841 -1.2015 1.5615
H -0.9031 -2.2062 -0.7071

Frequencies (harmonic, cm-1): 18, 33, 44, 101, 148, 183, 206, 225, 293, 325, 355, 383, 391, 433, 455, 498, 531, 623, 677, 695, 756, 796, 810, 860, 894, 930, 947, 971, 984, 997, 1006, 1008, 1033, 1091, 1109, 1134, 1178, 1237, 1250, 1252, 1279, 1311, 1335, 1355, 1369, 1376, 1411, 1447, 1455, 1464, 1466, 1512, 1531, 1615, 1649, 3039, 3064, 3076, 3130, 3133, 3171, 3174, 3176, 3179, 3192, 3195
Zero-point energy: 5.143 eV
Entropy at 298.15 K (vibrations below 60 cm^-1 counted as 60): 466.3 J/(mol K)
Rotational constants (GHz): 1.630, 0.387, 0.359

c1cc2ccc(COC3CCCCC3)cc2cn1, C16H19NO:

37
C16H19NO
H -0.8669 -2.5788 0.0170
H -2.9055 -2.2665 -1.3528
H 0.0648 -2.9514 -1.4312
C -0.7836 -2.3757 -1.0512
H -2.8769 -2.7305 -3.7853
C -1.6662 -0.9681 -3.4711
H -1.4536 -0.0528 2.0975
C -1.9553 -2.4526 -3.2721
C -0.3957 -0.5561 -2.7343
H -0.7563 1.6872 -1.1421
H -0.2028 0.5102 -2.8658
H -2.2273 -3.8595 -1.6513
C -1.1799 1.1574 -0.2834
N 3.8764 2.8132 2.8958
H 3.3029 3.2668 0.9859
H 0.4655 -1.0831 -3.1554
C 3.0356 2.7313 1.8910
H -1.5728 -0.7346 -4.5325
C -0.5385 0.5235 2.0687
H 2.1996 0.8956 5.1159
H 4.2588 2.2335 4.8448
C 1.8219 2.0006 1.9199
H 0.4696 -0.6552 -0.7565
H 0.0398 0.0285 4.0627
H -2.1172 1.6477 -0.0194
C -0.2198 1.2230 0.8754
C 0.9459 1.9409 0.8087
C 3.5480 2.1461 4.0349
H -1.1494 -3.0398 -3.7243
H 1.2111 2.4710 -0.0989
C 0.2916 0.5625 3.1560
C -2.0530 -2.7915 -1.7879
C 2.4059 1.4041 4.1840
C -0.4772 -0.9005 -1.2497
O -1.5309 -0.1704 -0.6159
H -2.5048 -0.3849 -3.0844
C 1.4962 1.3091 3.1071

Frequencies (harmonic, cm-1): 13, 20, 35, 93, 118, 146, 179, 223, 260, 268, 310, 364, 386, 395, 403, 406, 480, 482, 489, 508, 514, 588, 652, 658, 675, 745, 786, 793, 799, 811, 816, 842, 864, 879, 888, 890, 897, 940, 948, 954, 973, 986, 995, 1034, 1047, 1053, 1055, 1062, 1096, 1115, 1136, 1158, 1162, 1169, 1188, 1207, 1234, 1263, 1278, 1294, 1296, 1302, 1307, 1357, 1364, 1366, 1377, 1378, 1389, 1393, 1398, 1402, 1414, 1433, 1458, 1477, 1484, 1486, 1491, 1495, 1503, 1508, 1542, 1616, 1635, 1682, 3008, 3013, 3018, 3027, 3036, 3037, 3041, 3072, 3075, 3084, 3084, 3086, 3092, 3146, 3161, 3178, 3181, 3195, 3199
Zero-point energy: 8.698 eV
Entropy at 298.15 K (vibrations below 60 cm^-1 counted as 60): 508.8 J/(mol K)
Rotational constants (GHz): 1.198, 0.181, 0.173